## Reaction thermochemistry, calculated (gas phase, 298.15 K, machine-learned potential, ±0.03 eV)

| reaction | type | ΔH (eV) |
| --- | --- | --- |
| OCN1CCN(CO)CC1 + ClCl → OCN1CCN(C(O)Cl)CC1 + Cl | chlorination of a saturated carbon | -1.582 |
| OCN1CCN(CO)CC1 → O=CN1CCN(CO)CC1 + [H][H] | loss of hydrogen from the alcohol | 0.074 |
| OCN1CCN(CO)CC1 + ClCl → OCN1CCN(CO)C(Cl)C1 + Cl | chlorination of a saturated carbon | -1.552 |